# Conformers (computed, gas phase, atoms numbered as in the SMILES, hydrogens last, from a machine-learned potential, ±0.004 eV)

## O[C@H](CF)[C@H](O)Cc1ccco1

conformer	shape	energy above the lowest (eV)
1	H13-O1-C2-C3 81°; O1-C2-C3-F4 174°; O1-C2-C5-O6 54°; C2-C5-O6-H18 -166°; C2-C5-C7-C8 -177°; hydrogen bond O1-H···O6 2.15 Å	0.000
2	H13-O1-C2-C3 160°; O1-C2-C3-F4 169°; O1-C2-C5-O6 -49°; C2-C5-O6-H18 -86°; C2-C5-C7-C8 57°; hydrogen bond O1-H···O6 2.10 Å	0.020
3	H13-O1-C2-C3 -158°; O1-C2-C3-F4 175°; O1-C2-C5-O6 46°; C2-C5-O6-H18 -43°; C2-C5-C7-C8 62°; hydrogen bond O6-H···O1 2.18 Å	0.030
4	H13-O1-C2-C3 -54°; O1-C2-C3-F4 61°; O1-C2-C5-O6 -176°; C2-C5-O6-H18 -173°; C2-C5-C7-C8 -169°	0.055
5	H13-O1-C2-C3 -47°; O1-C2-C3-F4 61°; O1-C2-C5-O6 74°; C2-C5-O6-H18 -166°; C2-C5-C7-C8 -179°	0.062

## CC(=O)C[C@H](C[S@](C)=O)OC(C)=O

conformer	shape	energy above the lowest (eV)
1	C1-C2-C4-C5 159°; C2-C4-C5-C6 -57°; C4-C5-C6-S7 -53°; C5-C6-S7-C8 -178°; C4-C5-O10-C11 -79°	0.000
2	C1-C2-C4-C5 -168°; C2-C4-C5-C6 -171°; C4-C5-C6-S7 78°; C5-C6-S7-C8 64°; C4-C5-O10-C11 -157°	0.023
3	C1-C2-C4-C5 -163°; C2-C4-C5-C6 -170°; C4-C5-C6-S7 -67°; C5-C6-S7-C8 179°; C4-C5-O10-C11 -158°	0.046
4	C1-C2-C4-C5 -169°; C2-C4-C5-C6 -175°; C4-C5-C6-S7 -178°; C5-C6-S7-C8 -72°; C4-C5-O10-C11 -140°	0.084
5	C1-C2-C4-C5 -59°; C2-C4-C5-C6 -65°; C4-C5-C6-S7 141°; C5-C6-S7-C8 60°; C4-C5-O10-C11 -82°	0.092

## CC(=O)C[C@H](C[S@@](C)=O)OC(C)=O

conformer	shape	energy above the lowest (eV)
1	C1-C2-C4-C5 -169°; C2-C4-C5-C6 -172°; C4-C5-C6-S7 73°; C5-C6-S7-C8 179°; C4-C5-O10-C11 -155°	0.000
2	C1-C2-C4-C5 92°; C2-C4-C5-C6 48°; C4-C5-C6-S7 -86°; C5-C6-S7-C8 161°; C4-C5-O10-C11 -160°	0.034
3	C1-C2-C4-C5 -158°; C2-C4-C5-C6 48°; C4-C5-C6-S7 60°; C5-C6-S7-C8 -180°; C4-C5-O10-C11 -78°	0.039
4	C1-C2-C4-C5 -87°; C2-C4-C5-C6 -72°; C4-C5-C6-S7 171°; C5-C6-S7-C8 -168°; C4-C5-O10-C11 -80°	0.041
5	C1-C2-C4-C5 -96°; C2-C4-C5-C6 -77°; C4-C5-C6-S7 155°; C5-C6-S7-C8 -78°; C4-C5-O10-C11 -89°	0.079